**Deprotonation enthalpies of CCCC(N)CC(N)=O, computed (gas phase, 298.15 K, machine-learned potential, ±0.5 kcal/mol)**

ion formed: atom; deprotonation enthalpy (kcal/mol)
CCCC(N)CC([NH-])=O: N; 357.0
CCCC(N)[CH-]C(N)=O: C; 371.4